## Deprotonation enthalpies (calculated, isolated molecules, 298.15 K, from a machine-learned potential, ±1.8 kJ/mol)

### C#CCS

ion formed: atom, deprotonation enthalpy (kJ/mol)
C#CC[S-]: S, 1460.7
[C-]#CCS: C, 1563.0

### CCC1CC(O)CO1

CCC1CC([O-])CO1: O, 1548.7